Conformers, computed (gas phase, atoms numbered as in the SMILES, hydrogens last, ±0.4 kJ/mol):

**CCCC[C@@H](CBr)C(F)(F)F**

conformer: shape, energy above the lowest (kJ/mol)
- 1: C1-C2-C3-C4 180°; C2-C3-C4-C5 179°; C3-C4-C5-C6 -54°; C4-C5-C6-Br7 -61°; C4-C5-C8-F9 -73°, 0.00
- 2: C1-C2-C3-C4 -180°; C2-C3-C4-C5 174°; C3-C4-C5-C6 57°; C4-C5-C6-Br7 52°; C4-C5-C8-F9 -179°, 0.67
- 3: C1-C2-C3-C4 -65°; C2-C3-C4-C5 -179°; C3-C4-C5-C6 -54°; C4-C5-C6-Br7 -62°; C4-C5-C8-F9 167°, 2.52
- 4: C1-C2-C3-C4 -175°; C2-C3-C4-C5 -56°; C3-C4-C5-C6 173°; C4-C5-C6-Br7 -70°; C4-C5-C8-F9 -175°, 2.83
- 5: C1-C2-C3-C4 58°; C2-C3-C4-C5 57°; C3-C4-C5-C6 55°; C4-C5-C6-Br7 52°; C4-C5-C8-F9 63°, 3.27

**O=C(Nc1cccc(NO)c1)N(/C=N/O)c1nc[nH]n1**

- 1: O1-C2-N3-C4 2°; C2-N3-C4-C5 -172°; C7-C8-N9-O10 28°; C8-N9-O10-H26 -123°; O1-C2-N12-C13 11°; hydrogen bond N3-H···N17 1.99 Å, 0.00
- 2: O1-C2-N3-C4 -2°; C2-N3-C4-C5 164°; C7-C8-N9-O10 156°; C8-N9-O10-H26 117°; O1-C2-N12-C13 -11°; hydrogen bond N3-H···N17 2.02 Å, 1.69
- 3: O1-C2-N3-C4 -1°; C2-N3-C4-C5 -178°; C7-C8-N9-O10 -28°; C8-N9-O10-H26 123°; O1-C2-N12-C13 172°; hydrogen bond N3-H···N14 1.86 Å, 1.85
- 4: O1-C2-N3-C4 4°; C2-N3-C4-C5 -180°; C7-C8-N9-O10 153°; C8-N9-O10-H26 118°; O1-C2-N12-C13 11°; hydrogen bond N3-H···N17 2.01 Å, 2.66
- 5: O1-C2-N3-C4 1°; C2-N3-C4-C5 -2°; C7-C8-N9-O10 -24°; C8-N9-O10-H26 121°; O1-C2-N12-C13 0°; hydrogen bond N3-H···N17 1.77 Å, 11.23